**Calculated electron affinities of radicals (gas phase, 298.15 K, machine-learned potential, ±1.8 kJ/mol)**

| radical | anion | electron affinity (kJ/mol) |
| --- | --- | --- |
| CC(CO)O[O] | CC(CO)O[O-] | 190 |
| CC(C[O])OO | CC(C[O-])OO | 269 |